Tautomers (calculated, gas phase, 298.15 K, from a machine-learned potential, ±2 kJ/mol)

| tautomer A | tautomer B | ΔH (A to B) (kJ/mol) | ΔG (A to B) (kJ/mol) |
| --- | --- | --- | --- |
| CC(=O)NCC(OC(C)=O)C(C)(C)C | CC(=O)OC(CN=C(C)O)C(C)(C)C | 48 | 54 |
| CC(=O)NCC(OC(C)=O)C(C)(C)C | C=C(O)OC(CN=C(C)O)C(C)(C)C | 161 | 168 |
| CC(=O)NCC(OC(C)=O)C(C)(C)C | C=C(O)OC(CNC(C)=O)C(C)(C)C | 107 | 116 |
| CC(=O)NCC(OC(C)=O)C(C)(C)C | C=C(O)NCC(OC(C)=O)C(C)(C)C | 106 | 107 |
| CC(=O)OC(Br)CC1CCC1 | C=C(O)OC(Br)CC1CCC1 | 107 | 110 |
| CC(=O)OC(Br)COc1ccccc1 | C=C(O)OC(Br)COc1ccccc1 | 108 | 112 |
| CC(=O)OC(C#N)CC(F)F | C=C(O)OC(C#N)CC(F)F | 110 | 112 |
| CC(=O)OC(C#N)CCCl | C=C(O)OC(C#N)CCCl | 110 | 111 |
| CC(=O)OC(C)B(O)O | C=C(O)OC(C)B(O)O | 113 | 114 |
| CC(=O)OC(C)Br | C=C(O)OC(C)Br | 107 | 109 |
| CC(=O)OC(C)C(C)C | C=C(O)OC(C)C(C)C | 110 | 114 |